Bonds broken and formed, calculated (isolated molecules, 298.15 K, bond dissociation enthalpies in kJ/mol, from a machine-learned potential, ±1.8 kJ/mol):

CCO[SiH3] + BrBr → Br + CCO[SiH2]Br
Broken: H-Si in CCO[SiH3] 388.0, Br-Br in BrBr 192.5
Formed: H-Br in Br 364.7, Si-Br in CCO[SiH2]Br 413.3
ΔH = 580.5 - 778.0 = -197.5 kJ/mol